# Conformers of CC(C)c1ccnc(CO)n1, computed (gas phase, atoms numbered as in the SMILES, hydrogens last, ±0.004 eV)

conformer: shape | energy above the lowest (eV)
1: C1-C2-C4-C5 -118°; N7-C8-C9-O10 0°; C8-C9-O10-H23 0°; hydrogen bond O10-H···N7 2.01 Å | 0.000
2: C1-C2-C4-C5 -119°; N7-C8-C9-O10 180°; C8-C9-O10-H23 0°; hydrogen bond O10-H···N11 2.01 Å | 0.003
3: C1-C2-C4-C5 -62°; N7-C8-C9-O10 0°; C8-C9-O10-H23 0°; hydrogen bond O10-H···N7 2.02 Å | 0.033
4: C1-C2-C4-C5 -62°; N7-C8-C9-O10 -180°; C8-C9-O10-H23 -1°; hydrogen bond O10-H···N11 2.01 Å | 0.038
5: C1-C2-C4-C5 -121°; N7-C8-C9-O10 -91°; C8-C9-O10-H23 178° | 0.234